Distorted molecules, calculated positions (Å) and forces (meV/Å, ±9). Atoms in the order of the SMILES, hydrogens last

# CN(C)C(=S)CC(C)(C)C

Energy above the relaxed shape: 1298 meV

| atom | x (Å) | y (Å) | z (Å) | Fx (meV/Å) | Fy (meV/Å) | Fz (meV/Å) |
| --- | --- | --- | --- | --- | --- | --- |
| C1 | -0.019 | 0.342 | 3.252 | -2232 | 181 | 51 |
| N2 | 0.210 | -0.233 | 1.957 | -4247 | -777 | -3046 |
| C3 | 1.472 | -0.854 | 1.703 | 1154 | 2632 | -247 |
| C4 | -0.926 | -0.339 | 1.010 | 1955 | 2327 | 4111 |
| S5 | -2.398 | 0.354 | 1.525 | 1343 | -964 | -825 |
| C6 | -0.641 | -0.865 | -0.339 | -2582 | -3615 | 1097 |
| C7 | -0.285 | 0.059 | -1.402 | 809 | 2549 | -1945 |
| C8 | 0.975 | 0.817 | -1.091 | 838 | 2050 | 596 |
| C9 | -0.004 | -0.685 | -2.708 | -172 | -2472 | 409 |
| C10 | -1.370 | 1.108 | -1.700 | 82 | -708 | 166 |
| H11 | -0.365 | 1.390 | 3.185 | 659 | -231 | -174 |
| H12 | 0.900 | 0.217 | 3.748 | 873 | 186 | 1131 |
| H13 | -0.908 | -0.097 | 3.814 | 1269 | -113 | -712 |
| H14 | 1.531 | -1.253 | 0.703 | 81 | -264 | 204 |
| H15 | 1.725 | -1.528 | 2.475 | 218 | -1167 | 651 |
| H16 | 2.221 | -0.006 | 1.771 | -326 | -1029 | -246 |
| H17 | -1.687 | -1.361 | -0.529 | 1921 | 600 | -338 |
| H18 | 0.109 | -1.691 | -0.279 | -693 | 490 | -146 |
| H19 | 1.267 | 1.536 | -1.886 | -485 | -429 | 221 |
| H20 | 0.942 | 1.422 | -0.166 | -474 | -167 | -307 |
| H21 | 1.850 | 0.236 | -0.942 | 751 | -1111 | -63 |
| H22 | 0.866 | -1.451 | -2.540 | -1447 | 1412 | -478 |
| H23 | -0.930 | -1.296 | -2.957 | 1120 | 655 | -27 |
| H24 | 0.226 | -0.003 | -3.532 | 26 | -204 | 229 |
| H25 | -1.605 | 1.794 | -0.911 | 8 | -16 | 838 |
| H26 | -2.263 | 0.560 | -1.946 | -552 | 123 | -339 |
| H27 | -1.044 | 1.744 | -2.499 | 100 | 63 | -808 |

# O/N=C\CCF

Energy above the relaxed shape: 3236 meV

| atom | x (Å) | y (Å) | z (Å) | Fx (meV/Å) | Fy (meV/Å) | Fz (meV/Å) |
| --- | --- | --- | --- | --- | --- | --- |
| O1 | -0.156 | -1.799 | 1.051 | -8948 | -2585 | -5895 |
| N2 | 0.780 | -1.101 | 1.253 | 11290 | 7882 | 2716 |
| C3 | 1.109 | -0.056 | 0.469 | -5723 | -5762 | 1220 |
| C4 | 0.252 | 0.181 | -0.686 | 4302 | -2454 | -4688 |
| C5 | -0.894 | 0.920 | -0.556 | -5904 | 2338 | 6757 |
| F6 | -0.662 | 2.297 | 0.003 | -12 | -2415 | -854 |
| H7 | -0.277 | -2.492 | 1.623 | 377 | -2187 | 2513 |
| H8 | 1.924 | 0.487 | 0.624 | 3186 | 1777 | 1240 |
| H9 | -0.047 | -0.839 | -1.210 | 531 | 1847 | 1095 |
| H10 | 0.937 | 0.698 | -1.433 | -800 | -563 | 368 |
| H11 | -1.682 | 0.305 | 0.327 | 2366 | 1927 | -2062 |
| H12 | -1.624 | 1.098 | -1.259 | -665 | 195 | -2411 |

# CP(C)C[C@H](Cl)C(F)F

Energy above the relaxed shape: 5352 meV

| atom | x (Å) | y (Å) | z (Å) | Fx (meV/Å) | Fy (meV/Å) | Fz (meV/Å) |
| --- | --- | --- | --- | --- | --- | --- |
| C1 | -1.127 | 1.962 | 1.153 | 1471 | -1093 | -2592 |
| P2 | 0.406 | 1.547 | -0.136 | -1174 | -1956 | 3014 |
| C3 | 1.773 | 1.434 | 1.325 | -2941 | 7053 | -4351 |
| C4 | 0.043 | -0.427 | -0.310 | 10003 | 4580 | 12319 |
| C5 | -0.514 | -0.938 | -1.327 | -2807 | -2703 | -9708 |
| Cl6 | -2.304 | -0.558 | -1.192 | 492 | -549 | -944 |
| C7 | -0.258 | -2.368 | -1.521 | -3097 | -5879 | -5319 |
| F8 | 1.005 | -2.865 | -2.028 | -1364 | 1987 | 1863 |
| F9 | -0.649 | -3.199 | -0.519 | 859 | 895 | 60 |
| H10 | -0.906 | 3.041 | 1.445 | -1096 | -1792 | 30 |
| H11 | -1.156 | 1.085 | 1.811 | 758 | 950 | 950 |
| H12 | -1.982 | 1.616 | 0.530 | 70 | 1708 | 142 |
| H13 | 1.720 | 2.695 | 1.492 | 312 | -3421 | 163 |
| H14 | 2.616 | 1.338 | 0.755 | 2528 | -1000 | -497 |
| H15 | 1.499 | 0.934 | 2.140 | -664 | -2194 | 3041 |
| H16 | -0.146 | -0.920 | 0.757 | -292 | 1206 | -2140 |
| H17 | 1.250 | -0.777 | -0.388 | -2589 | 900 | 80 |
| H18 | 0.065 | -0.583 | -2.289 | -1986 | 144 | 1107 |
| H19 | -0.950 | -2.732 | -2.518 | 1518 | 1163 | 2781 |

# NC(=O)/C=C/C=C/CC(=O)O

Energy above the relaxed shape: 234 meV

| atom | x (Å) | y (Å) | z (Å) | Fx (meV/Å) | Fy (meV/Å) | Fz (meV/Å) |
| --- | --- | --- | --- | --- | --- | --- |
| N1 | 2.736 | 2.718 | -2.659 | -1040 | 269 | -687 |
| C2 | 2.619 | 1.842 | -1.624 | -878 | 6 | 153 |
| O3 | 3.540 | 1.605 | -0.876 | 399 | -224 | 230 |
| C4 | 1.254 | 1.223 | -1.463 | 200 | 1409 | -1775 |
| C5 | 0.997 | 0.387 | -0.483 | 600 | -853 | 1610 |
| C6 | -0.276 | -0.249 | -0.252 | 19 | 473 | -938 |
| C7 | -0.497 | -1.105 | 0.726 | 329 | -998 | 1927 |
| C8 | -1.812 | -1.809 | 0.945 | 395 | 1610 | 1172 |
| C9 | -2.294 | -1.633 | 2.392 | 102 | 42 | 861 |
| O10 | -1.668 | -1.190 | 3.331 | -232 | -228 | -1018 |
| O11 | -3.555 | -2.102 | 2.553 | 714 | -347 | -3021 |
| H12 | 3.585 | 3.241 | -2.721 | 171 | 105 | -18 |
| H13 | 1.916 | 3.055 | -3.175 | 847 | -401 | 561 |
| H14 | 0.470 | 1.518 | -2.186 | 470 | -248 | 418 |
| H15 | 1.823 | 0.162 | 0.219 | -495 | 98 | -433 |
| H16 | -1.064 | -0.035 | -0.963 | -97 | 33 | -57 |
| H17 | 0.301 | -1.297 | 1.496 | -847 | 138 | -944 |
| H18 | -2.570 | -1.426 | 0.280 | -269 | -28 | -199 |
| H19 | -1.709 | -2.851 | 0.801 | 31 | -1250 | -276 |
| H20 | -3.828 | -1.996 | 3.426 | -421 | 397 | 2436 |